Relaxed molecules: computed positions (Å); atoms in the order of the SMILES, hydrogens last

## C=C[C@@H](CCl)OC/C=C/c1cccs1

atom x y z
C1 2.65 -0.19 1.64
C2 2.15 1.02 1.84
C3 0.68 1.33 1.75
C4 0.17 1.84 3.08
Cl5 -1.60 2.00 3.08
O6 0.45 2.36 0.81
C7 0.59 1.94 -0.54
C8 -0.46 0.95 -0.94
C9 -0.16 -0.26 -1.42
C10 -1.11 -1.28 -1.84
C11 -0.81 -2.53 -2.33
C12 -1.95 -3.30 -2.64
C13 -3.11 -2.63 -2.38
S14 -2.82 -1.06 -1.77
H15 3.71 -0.39 1.72
H16 2.01 -1.03 1.40
H17 2.80 1.86 2.07
H18 0.14 0.43 1.48
H19 0.59 2.82 3.30
H20 0.43 1.15 3.88
H21 0.50 2.86 -1.13
H22 1.59 1.52 -0.71
H23 -1.49 1.26 -0.81
H24 0.88 -0.54 -1.53
H25 0.21 -2.87 -2.45
H26 -1.92 -4.30 -3.03
H27 -4.13 -2.97 -2.53

Angles: C1–C2–C3 123°, C2–C3–C4 110°, C2–C3–O6 110°, C4–C3–O6 107°, C3–C4–Cl5 111°, C3–O6–C7 114°, O6–C7–C8 112°, C7–C8–C9 123°, C8–C9–C10 126°, C9–C10–C11 127°, C9–C10–S14 123°, C11–C10–S14 110°, C10–C11–C12 113°, C11–C12–C13 112°, C12–C13–S14 112°, C10–S14–C13 92°

## C=CCC1=CCC[C@@H]1CC#N

atom x y z
C1 -1.91 1.25 2.37
C2 -1.20 0.14 2.15
C3 0.26 0.12 1.83
C4 0.52 -0.54 0.51
C5 1.21 -1.67 0.30
C6 1.18 -2.09 -1.15
C7 0.68 -0.82 -1.86
C8 -0.08 -0.03 -0.78
C9 0.04 1.49 -0.94
C10 -0.50 1.93 -2.23
N11 -0.92 2.25 -3.26
H12 -1.44 2.23 2.33
H13 -2.96 1.22 2.59
H14 -1.70 -0.82 2.20
H15 0.64 1.14 1.83
H16 0.81 -0.43 2.61
H17 1.69 -2.25 1.08
H18 2.15 -2.42 -1.52
H19 0.49 -2.93 -1.28
H20 0.07 -1.03 -2.74
H21 1.54 -0.23 -2.18
H22 -1.15 -0.28 -0.80
H23 -0.50 2.00 -0.15
H24 1.09 1.78 -0.88

Angles: C1–C2–C3 124°, C2–C3–C4 111°, C3–C4–C5 127°, C3–C4–C8 122°, C5–C4–C8 111°, C4–C5–C6 112°, C5–C6–C7 103°, C6–C7–C8 105°, C4–C8–C7 103°, C4–C8–C9 113°, C7–C8–C9 113°, C8–C9–C10 111°, C9–C10–N11 178°